Bond dissociation enthalpies, calculated (isolated molecules, 298.15 K, from a machine-learned potential, ±0.5 kcal/mol)

**O=CC1=CC(=O)C=CC1=O**

{"bond": "C-C", "radicals_formed": "formyl radical ([CH]=O) + O=C1[C]=CC(=O)C=C1", "bond_dissociation_enthalpy_kcal_per_mol": 95.3}
{"bond": "C-H", "radicals_formed": "O=[C]C1=CC(=O)C=CC1=O + hydrogen atom ([H])", "bond_dissociation_enthalpy_kcal_per_mol": 78.2}
{"bond": "C-H", "radicals_formed": "O=CC1=[C]C(=O)C=CC1=O + hydrogen atom ([H])", "bond_dissociation_enthalpy_kcal_per_mol": 115.2}
{"bond": "C-H", "radicals_formed": "O=CC1=CC(=O)[C]=CC1=O + hydrogen atom ([H])", "bond_dissociation_enthalpy_kcal_per_mol": 113.3}
{"bond": "C-H", "radicals_formed": "O=CC1=CC(=O)C=[C]C1=O + hydrogen atom ([H])", "bond_dissociation_enthalpy_kcal_per_mol": 113.2}

**FC(F)(F)c1cnsc1**

{"bond": "C-F", "radicals_formed": "fluorine atom ([F]) + F[C](F)c1cnsc1", "bond_dissociation_enthalpy_kcal_per_mol": 120.5}
{"bond": "C-C", "radicals_formed": "F[C](F)F + [c]1cnsc1", "bond_dissociation_enthalpy_kcal_per_mol": 112.5}
{"bond": "C-H", "radicals_formed": "FC(F)(F)c1[c]nsc1 + hydrogen atom ([H])", "bond_dissociation_enthalpy_kcal_per_mol": 112.1}
{"bond": "C-H", "radicals_formed": "FC(F)(F)c1[c]snc1 + hydrogen atom ([H])", "bond_dissociation_enthalpy_kcal_per_mol": 118.5}